Computed positions (Å), displacements from the relaxed shape (Å), forces (eV/Å, ±0.009) and work on the way back, half of force times distance (eV), a distorted molecule. Atoms in the order of the SMILES, hydrogens last

CS(=O)(=O)C1=C[C@H](c2cccs2)C1

23
positions, displacements, forces, work
C -0.89 -3.46 -0.48 0.03 -0.13 0.08 -3.53 8.60 0.17 0.61
S -0.45 -2.26 -2.01 -0.11 0.18 -0.04 8.07 -9.94 6.81 1.47
O -1.48 -2.33 -2.88 -0.08 0.06 0.05 -5.41 1.34 -5.16 -0.13
O 0.84 -3.06 -2.27 -0.11 -0.11 0.06 -2.60 3.60 -0.47 0.07
C -0.13 -0.85 -1.22 -0.02 -0.03 0.12 -3.22 1.72 -1.55 0.09
C 0.95 -0.16 -1.20 -0.05 -0.05 -0.05 5.81 3.70 1.97 0.29
C 0.17 1.22 -0.71 -0.07 0.10 -0.01 3.49 -1.77 0.83 0.21
C 0.37 1.60 0.76 -0.13 0.00 0.07 1.16 -0.95 -1.64 0.13
C 0.64 2.82 1.28 0.12 -0.06 0.13 -2.04 4.75 -8.64 0.83
C 0.87 3.00 2.53 0.12 0.03 -0.02 0.23 -1.88 7.73 0.09
C 0.89 1.62 3.17 0.00 -0.12 0.04 -1.32 4.76 -12.39 0.53
S 0.76 0.45 1.97 0.00 -0.03 -0.01 -0.63 -0.43 0.67 0.00
C -0.99 0.38 -1.02 0.07 0.10 -0.08 -3.74 -1.87 5.99 0.46
H -0.17 -3.18 0.21 -0.03 0.15 0.01 2.10 -0.74 1.16 0.08
H -1.83 -2.84 0.01 0.00 0.03 0.21 1.54 -2.02 -1.22 0.16
H -1.13 -4.33 -0.90 -0.01 0.01 0.01 -0.50 -3.69 -1.24 0.02
H 2.10 -0.33 -1.27 0.05 0.00 0.01 -2.23 -0.08 -0.19 0.06
H 0.45 2.00 -1.39 0.12 0.03 0.00 -0.24 0.73 -0.17 0.00
H 0.53 3.81 0.53 0.15 0.07 0.02 0.25 -2.80 1.89 0.06
H 0.78 4.01 3.10 -0.03 0.12 -0.01 0.56 -2.17 -0.96 0.13
H 1.04 1.65 4.05 -0.04 0.14 -0.11 1.91 -1.23 11.89 0.78
H -1.71 0.32 0.09 -0.07 0.22 0.12 1.95 -0.18 -2.97 0.27
H -1.72 0.71 -1.64 -0.01 0.07 0.09 -1.62 0.57 -2.52 0.09

Sum of the work: 6.30 eV. Energy above the relaxed shape: 6.75 eV